## Calculated proton affinities (isolated molecules, 298.15 K, machine-learned potential, ±0.5 kcal/mol)

### C=Cc1cccc(NCSC)c1

ion formed	atom	proton affinity (kcal/mol)
C=Cc1cccc([NH2+]CSC)c1	N	216.5

### CC(=O)CNc1cccc(-c2ccccc2)c1

ion formed	atom	proton affinity (kcal/mol)
CC(=O)C[NH2+]c1cccc(-c2ccccc2)c1	N	221.4

### CC(=O)CNc1cccc(Br)c1

ion formed	atom	proton affinity (kcal/mol)
CC(=O)C[NH2+]c1cccc(Br)c1	N	215.7